## Conformers, computed (gas phase, atoms numbered as in the SMILES, hydrogens last, from a machine-learned potential, ±0.4 kJ/mol)

### C=C(/C=C\NC(C)=O)CCO

{"conformer": "1", "shape": "C1-C2-C3-C4 166°; C3-C4-N5-C6 174°; C4-N5-C6-C7 170°; C1-C2-C9-C10 -80°; C2-C9-C10-O11 -58°; hydrogen bond N5-H···O11 1.94 Å", "energy_above_the_lowest_kj_per_mol": 0.0}
{"conformer": "2", "shape": "C1-C2-C3-C4 -84°; C3-C4-N5-C6 179°; C4-N5-C6-C7 177°; C1-C2-C9-C10 113°; C2-C9-C10-O11 -56°; hydrogen bond N5-H···O11 2.06 Å", "energy_above_the_lowest_kj_per_mol": 2.1}
{"conformer": "3", "shape": "C1-C2-C3-C4 -41°; C3-C4-N5-C6 -178°; C4-N5-C6-C7 177°; C1-C2-C9-C10 -99°; C2-C9-C10-O11 64°", "energy_above_the_lowest_kj_per_mol": 6.9}
{"conformer": "4", "shape": "C1-C2-C3-C4 -175°; C3-C4-N5-C6 -180°; C4-N5-C6-C7 -177°; C1-C2-C9-C10 -104°; C2-C9-C10-O11 64°", "energy_above_the_lowest_kj_per_mol": 11.2}
{"conformer": "5", "shape": "C1-C2-C3-C4 -45°; C3-C4-N5-C6 -177°; C4-N5-C6-C7 179°; C1-C2-C9-C10 -15°; C2-C9-C10-O11 -65°", "energy_above_the_lowest_kj_per_mol": 11.5}

### CS(=O)(=O)C/C=C\[N+](=O)[O-]

{"conformer": "1", "shape": "C1-S2-C5-C6 71°; S2-C5-C6-C7 -109°; C6-C7-N8-O9 19°", "energy_above_the_lowest_kj_per_mol": 0.0}
{"conformer": "2", "shape": "C1-S2-C5-C6 -179°; S2-C5-C6-C7 -166°; C6-C7-N8-O9 170°", "energy_above_the_lowest_kj_per_mol": 7.3}
{"conformer": "3", "shape": "C1-S2-C5-C6 -176°; S2-C5-C6-C7 -129°; C6-C7-N8-O9 -17°", "energy_above_the_lowest_kj_per_mol": 8.4}